Calculated forces (±0.009 eV/Å), one bond to hydrogen stretched or pressed. Atoms in the order of the SMILES, hydrogens last

| molecule | bond | relaxed length (Å) | length (Å) | force on H, away from its neighbour (eV/Å) | energy above the relaxed shape (eV) |
| --- | --- | --- | --- | --- | --- |
| CN(C)[C@@H](O)CCC#N | C3–H14 | 1.089 | 1.003 | 3.691 | 0.146 |
| c1ccc([C@@H]2CO2)cc1 | C1–H10 | 1.080 | 1.188 | -2.786 | 0.166 |
| O=C(O)[C@@H]1CC[C@@H](Br)C1 | C5–H12 | 1.088 | 1.415 | -4.460 | 0.989 |
| NC/N=C\c1ccc(Cl)cc1 | C7–H18 | 1.080 | 1.404 | -4.840 | 1.054 |